Bond lengths and angles, calculated (isolated molecules, atoms numbered as in the SMILES, hydrogens last)

CS/C=C/[SiH3]

| bond | length (Å) |
| --- | --- |
| C1-S2 | 1.802 |
| S2-C3 | 1.745 |
| C3=C4 | 1.342 |
| C4-Si5 | 1.847 |
| C1-H6 | 1.087 |
| C1-H7 | 1.087 |
| C1-H8 | 1.087 |
| C3-H9 | 1.086 |
| C4-H10 | 1.086 |
| Si5-H11 | 1.477 |
| Si5-H12 | 1.477 |
| Si5-H13 | 1.477 |

| angle | value (degrees) |
| --- | --- |
| C1-S2-C3 | 100.1 |
| S2-C3-C4 | 124.2 |
| C3-C4-Si5 | 121.3 |

CN[C@@H]1C[C@@H](Cc2nnno2)C[C@@H]2CCCCC[C@@]2(C(=O)O)S1

| bond | length (Å) |
| --- | --- |
| C1-N2 | 1.462 |
| N2-C3 | 1.467 |
| C3-C4 | 1.527 |
| C4-C5 | 1.530 |
| C5-C6 | 1.540 |
| C6-C7 | 1.484 |
| C7:N8 | 1.298 |
| N8:N9 | 1.378 |
| N9:N10 | 1.246 |
| N10:O11 | 1.428 |
| C5-C12 | 1.536 |
| C12-C13 | 1.536 |
| C13-C14 | 1.542 |
| C14-C15 | 1.527 |
| C15-C16 | 1.522 |
| C16-C17 | 1.524 |
| C17-C18 | 1.531 |
| C18-C19 | 1.549 |
| C19-C20 | 1.545 |
| C20=O21 | 1.206 |
| C20-O22 | 1.326 |
| C19-S23 | 1.837 |
| S23-C3 | 1.808 |
| O11:C7 | 1.325 |
| C19-C13 | 1.556 |
| C1-H24 | 1.088 |
| C1-H25 | 1.095 |
| C1-H26 | 1.087 |
| N2-H27 | 1.013 |
| C3-H28 | 1.098 |
| C4-H29 | 1.091 |
| C4-H30 | 1.093 |
| C5-H31 | 1.090 |
| C6-H32 | 1.089 |
| C6-H33 | 1.090 |
| C12-H34 | 1.094 |
| C12-H35 | 1.094 |
| C13-H36 | 1.093 |
| C14-H37 | 1.092 |
| C14-H38 | 1.091 |
| C15-H39 | 1.092 |
| C15-H40 | 1.095 |
| C16-H41 | 1.094 |
| C16-H42 | 1.092 |
| C17-H43 | 1.091 |
| C17-H44 | 1.093 |
| C18-H45 | 1.089 |
| C18-H46 | 1.092 |
| O22-H47 | 0.990 |

| angle | value (degrees) |
| --- | --- |
| C1-N2-C3 | 115.0 |
| N2-C3-C4 | 112.1 |
| N2-C3-S23 | 107.7 |
| C4-C3-S23 | 117.0 |
| C3-C4-C5 | 115.1 |
| C4-C5-C6 | 108.5 |
| C4-C5-C12 | 114.6 |
| C6-C5-C12 | 109.2 |
| C5-C6-C7 | 112.3 |
| C6-C7-N8 | 126.8 |
| C6-C7-O11 | 120.3 |
| N8-C7-O11 | 112.9 |
| C7-N8-N9 | 104.0 |
| N8-N9-N10 | 112.3 |

CN[C@@H]1C[C@@H](Cc2nnno2)C[C@H]2CCCCC[C@@]2(C(=O)O)S1

| bond | length (Å) |
| --- | --- |
| C1-N2 | 1.455 |
| N2-C3 | 1.443 |
| C3-C4 | 1.522 |
| C4-C5 | 1.525 |
| C5-C6 | 1.537 |
| C6-C7 | 1.482 |
| C7:N8 | 1.298 |
| N8:N9 | 1.379 |
| N9:N10 | 1.246 |
| N10:O11 | 1.428 |
| C5-C12 | 1.531 |
| C12-C13 | 1.538 |
| C13-C14 | 1.542 |
| C14-C15 | 1.531 |
| C15-C16 | 1.529 |
| C16-C17 | 1.528 |
| C17-C18 | 1.532 |
| C18-C19 | 1.544 |
| C19-C20 | 1.527 |
| C20=O21 | 1.204 |
| C20-O22 | 1.350 |
| C19-S23 | 1.841 |
| S23-C3 | 1.826 |
| O11:C7 | 1.327 |
| C19-C13 | 1.539 |
| C1-H24 | 1.097 |
| C1-H25 | 1.087 |
| C1-H26 | 1.088 |
| N2-H27 | 1.012 |
| C3-H28 | 1.102 |
| C4-H29 | 1.092 |
| C4-H30 | 1.096 |
| C5-H31 | 1.094 |
| C6-H32 | 1.091 |
| C6-H33 | 1.090 |
| C12-H34 | 1.093 |
| C12-H35 | 1.094 |
| C13-H36 | 1.089 |
| C14-H37 | 1.092 |
| C14-H38 | 1.091 |
| C15-H39 | 1.091 |
| C15-H40 | 1.092 |
| C16-H41 | 1.092 |
| C16-H42 | 1.092 |
| C17-H43 | 1.091 |
| C17-H44 | 1.091 |
| C18-H45 | 1.090 |
| C18-H46 | 1.092 |
| O22-H47 | 0.965 |

| angle | value (degrees) |
| --- | --- |
| C1-N2-C3 | 114.0 |
| N2-C3-C4 | 111.7 |
| N2-C3-S23 | 113.1 |
| C4-C3-S23 | 113.4 |
| C3-C4-C5 | 117.0 |
| C4-C5-C6 | 109.0 |
| C4-C5-C12 | 114.1 |
| C6-C5-C12 | 108.6 |
| C5-C6-C7 | 112.9 |
| C6-C7-N8 | 127.8 |
| C6-C7-O11 | 119.3 |
| N8-C7-O11 | 112.8 |
| C7-N8-N9 | 104.1 |
| N8-N9-N10 | 112.3 |

N#CCOC(=O)/C=C/c1ccco1

| bond | length (Å) |
| --- | --- |
| N1#C2 | 1.155 |
| C2-C3 | 1.463 |
| C3-O4 | 1.424 |
| O4-C5 | 1.357 |
| C5=O6 | 1.206 |
| C5-C7 | 1.467 |
| C7=C8 | 1.342 |
| C8-C9 | 1.434 |
| C9:C10 | 1.366 |
| C10:C11 | 1.426 |
| C11:C12 | 1.357 |
| C12:O13 | 1.356 |
| O13:C9 | 1.364 |
| C3-H14 | 1.088 |
| C3-H15 | 1.088 |
| C7-H16 | 1.079 |
| C8-H17 | 1.083 |
| C10-H18 | 1.076 |
| C11-H19 | 1.075 |
| C12-H20 | 1.074 |

| angle | value (degrees) |
| --- | --- |
| N1-C2-C3 | 178.2 |
| C2-C3-O4 | 107.4 |
| C3-O4-C5 | 113.0 |
| O4-C5-O6 | 122.4 |
| O4-C5-C7 | 110.7 |
| O6-C5-C7 | 126.9 |
| C5-C7-C8 | 119.3 |
| C7-C8-C9 | 124.8 |
| C8-C9-C10 | 131.6 |
| C8-C9-O13 | 118.5 |
| C10-C9-O13 | 109.9 |
| C9-C10-C11 | 106.5 |
| C10-C11-C12 | 105.9 |
| C11-C12-O13 | 111.0 |